Reaction enthalpies from bond strengths (calculated, gas phase, 298.15 K, bond dissociation enthalpies in kJ/mol, machine-learned potential, ±3 kJ/mol):

O=C1NC(=O)C(C(F)(F)F)C1c1ccncc1 + N → Nc1ccncc1 + O=C1CC(C(F)(F)F)C(=O)N1: ΔH 4.6 kJ/mol
  broken: C-C in O=C1NC(=O)C(C(F)(F)F)C1c1ccncc1 403.7, N-H in N 448.6
  formed: C-N in Nc1ccncc1 443.0, C-H in O=C1CC(C(F)(F)F)C(=O)N1 404.7